**Calculated heats of reaction (isolated molecules, 298.15 K, ±0.03 eV)**

reaction	type	ΔH (eV)
CSC1OCC(S(C)(=O)=O)C1Cl + Cl ⇌ CSC1CC(S(C)(=O)=O)CO1 + ClCl	reverse of the chlorination of a saturated carbon	1.146
CS(=O)C1CC(S(C)(=O)=O)CO1 + O ⇌ CSC1CC(S(C)(=O)=O)CO1 + OO	reverse of the oxidation of the sulfur atom with hydrogen peroxide	2.184
CSC1(Cl)CC(S(C)(=O)=O)CO1 + Cl ⇌ CSC1CC(S(C)(=O)=O)CO1 + ClCl	reverse of the chlorination of a saturated carbon	1.312